**Conformers (computed, gas phase, atoms numbered as in the SMILES, hydrogens last, ±0.004 eV)**

NNCN1[C@H](NN)CC[C@H](F)[C@H]1/N=C\N1CCCS1

conformer: shape, relative energy (eV)
1: H20-N1-N2-C3 82°; N1-N2-C3-N4 -73°; N2-C3-N4-C5 158°; N4-C5-N6-N7 170°; C5-N6-N7-H27 -85°; C3 on N4 equatorial; N6 on C5 equatorial; F11 on C10 axial; N13 on C12 axial, 0.000
2: H20-N1-N2-C3 80°; N1-N2-C3-N4 -54°; N2-C3-N4-C5 145°; N4-C5-N6-N7 -55°; C5-N6-N7-H27 -159°, 0.025
3: H20-N1-N2-C3 114°; N1-N2-C3-N4 -87°; N2-C3-N4-C5 -64°; N4-C5-N6-N7 50°; C5-N6-N7-H27 85°; C3 on N4 axial; N6 on C5 axial; F11 on C10 equatorial; N13 on C12 equatorial; hydrogen bond N7-H···N4 2.30 Å, 0.079
4: H20-N1-N2-C3 14°; N1-N2-C3-N4 -75°; N2-C3-N4-C5 112°; N4-C5-N6-N7 -72°; C5-N6-N7-H27 55°, 0.204

NNCN1[C@H](NN)CC[C@H](F)[C@@H]1/N=C\N1CCCS1

1: H20-N1-N2-C3 31°; N1-N2-C3-N4 -171°; N2-C3-N4-C5 -95°; N4-C5-N6-N7 62°; C5-N6-N7-H27 157°; C3 on N4 axial; N6 on C5 equatorial; F11 on C10 axial; N13 on C12 equatorial, 0.000
2: H20-N1-N2-C3 33°; N1-N2-C3-N4 -173°; N2-C3-N4-C5 157°; N4-C5-N6-N7 -51°; C5-N6-N7-H27 -92°; hydrogen bond N7-H···N4 2.29 Å, 0.109
3: H20-N1-N2-C3 -47°; N1-N2-C3-N4 72°; N2-C3-N4-C5 71°; N4-C5-N6-N7 -54°; C5-N6-N7-H27 -89°, 0.127
4: H20-N1-N2-C3 34°; N1-N2-C3-N4 -63°; N2-C3-N4-C5 147°; N4-C5-N6-N7 177°; C5-N6-N7-H27 90°, 0.323

CC[C@H]1C[C@H](F)NC[C@@]1(Cl)Br

1: C1-C2-C3-C4 67°; C2 on C3 equatorial; F6 on C5 axial; Cl10 on C9 equatorial; Br11 on C9 axial, 0.000
2: C1-C2-C3-C4 174°; C2 on C3 equatorial; F6 on C5 axial; Cl10 on C9 equatorial; Br11 on C9 axial, 0.088
3: C1-C2-C3-C4 68°; C2 on C3 equatorial; F6 on C5 axial; Cl10 on C9 equatorial; Br11 on C9 axial, 0.091
4: C1-C2-C3-C4 174°; C2 on C3 equatorial; F6 on C5 axial; Cl10 on C9 equatorial; Br11 on C9 axial, 0.183
5: C1-C2-C3-C4 -41°; C2 on C3 equatorial; F6 on C5 axial; Cl10 on C9 equatorial; Br11 on C9 axial, 0.214

CC[C@H]1C[C@@H](F)NC[C@]1(Cl)Br

1: C1-C2-C3-C4 68°; C2 on C3 equatorial; F6 on C5 equatorial; Cl10 on C9 axial; Br11 on C9 equatorial, 0.000
2: C1-C2-C3-C4 56°; C2 on C3 axial; F6 on C5 axial; Cl10 on C9 equatorial; Br11 on C9 axial, 0.064
3: C1-C2-C3-C4 174°; C2 on C3 equatorial; F6 on C5 equatorial; Cl10 on C9 axial; Br11 on C9 equatorial, 0.107
4: C1-C2-C3-C4 175°, 0.129
5: C1-C2-C3-C4 133°; C2 on C3 axial; F6 on C5 axial; Cl10 on C9 equatorial; Br11 on C9 axial, 0.130

COCc1cc(CNC(C)=O)c(C(=O)c2snnc2NO)s1

1: C1-O2-C3-C4 -71°; O2-C3-C4-C5 -43°; C5-C6-C7-N8 -134°; C6-C7-N8-C9 58°; C7-N8-C9-C10 -178°; hydrogen bond O21-H···O11 2.21 Å, 0.000
2: C1-O2-C3-C4 175°; O2-C3-C4-C5 153°; C5-C6-C7-N8 -97°; C6-C7-N8-C9 79°; C7-N8-C9-C10 -172°; hydrogen bond N20-H···O14 2.02 Å, 0.012
3: C1-O2-C3-C4 -68°; O2-C3-C4-C5 -51°; C5-C6-C7-N8 -72°; C6-C7-N8-C9 -70°; C7-N8-C9-C10 176°; hydrogen bond O21-H···O14 1.87 Å, 0.138
4: C1-O2-C3-C4 -68°; O2-C3-C4-C5 -54°; C5-C6-C7-N8 -72°; C6-C7-N8-C9 -71°; C7-N8-C9-C10 179°; hydrogen bond O21-H···O14 1.86 Å, 0.140
5: C1-O2-C3-C4 -67°; O2-C3-C4-C5 -47°; C5-C6-C7-N8 137°; C6-C7-N8-C9 -65°; C7-N8-C9-C10 177°; hydrogen bond O21-H···O14 1.87 Å, 0.167

CC(=O)/C=C/C=C\[SiH3]

1: C1-C2-C4-C5 1°; C4-C5-C6-C7 -179°, 0.000
2: C1-C2-C4-C5 -179°; C4-C5-C6-C7 -179°, 0.033
3: C1-C2-C4-C5 -1°; C4-C5-C6-C7 -39°, 0.138
4: C1-C2-C4-C5 -180°; C4-C5-C6-C7 -37°, 0.141
5: C1-C2-C4-C5 -176°; C4-C5-C6-C7 -36°, 0.141